**Computed tautomers (isolated molecules, 298.15 K, ±0.02 eV)**

| tautomer A | tautomer B | ΔH (A to B) (eV) | ΔG (A to B) (eV) |
| --- | --- | --- | --- |
| C=C(O)OC1CC(OC)=C(O)O1 | COC1CC(OC(C)=O)OC1=O | -2.218 | -2.222 |
| C=C(O)OC1CC(OC)C(=O)O1 | COC1CC(OC(C)=O)OC1=O | -1.115 | -1.147 |
| COC1=C(O)OC(OC(C)=O)C1 | COC1CC(OC(C)=O)OC1=O | -1.138 | -1.104 |